## Geometry (calculated, gas phase, Å, at the energy minimum)

38
C14H21N3
C -0.3923 -0.0845 3.1028
C 0.5765 -0.0205 5.1733
H -1.3017 -0.2270 2.5354
H 2.9091 0.5630 2.7939
C -2.2189 0.4296 -1.9758
N -0.5152 -0.1828 4.4288
H -1.7682 1.9997 -3.1770
H -1.6380 -2.2009 -1.1044
C -1.0412 -1.9393 -1.9792
C 0.1858 0.0193 -1.2593
H 2.0690 -1.1099 -0.9511
H -2.6306 0.3057 -0.9711
H 0.8490 1.5275 -2.6245
C 1.9509 0.3500 3.2517
C 0.4975 1.4762 -1.5892
C 0.4434 -2.3467 -1.7820
H -1.0469 2.3900 -0.3873
H 0.5626 -2.9574 -0.8882
N -1.9317 1.8503 -2.1890
H -0.6270 -0.2395 -3.1865
N 0.9003 0.3480 1.0739
H -1.4951 -2.4355 -2.8357
H 0.8094 -2.9394 -2.6183
C 1.2387 -1.0238 -1.6544
H 1.2860 1.8801 -0.9519
C 0.8160 0.1900 2.4501
C -0.1679 -0.1483 0.2251
H 2.6899 0.3632 5.2652
H 1.6653 -0.7413 -2.6189
H 0.4474 -0.1075 6.2437
C -0.7688 2.3308 -1.4417
C 1.8286 0.2425 4.6242
H -3.0043 0.1342 -2.6724
H 1.8230 0.1681 0.7119
H -0.3840 -1.2016 0.4418
C -0.9775 -0.4255 -2.1621
H -0.5677 3.3518 -1.7639
H -1.0715 0.4114 0.4620

Structure: c1cncc(NC[C@@]23CCC[C@H]2CNCC3)c1

32
C12H16N2OS
C 2.8250 -0.5558 -0.6078
H -1.8427 -0.5108 2.9845
H -1.2153 -0.6987 -1.5910
H 4.5650 2.4047 -1.6299
S 3.7870 0.1666 -1.9852
C -4.8676 -1.1310 1.9695
H -3.3387 -0.8016 -1.0265
C -2.3906 -0.6281 0.9068
H -5.5683 -1.2710 -0.0499
C 2.4744 0.6046 0.3315
H 0.8000 0.7030 -2.0643
H 2.4310 0.2720 1.3715
C -0.8482 0.0400 -0.8760
H 3.4336 -1.3138 -0.1214
H 1.4811 -1.5990 -1.9859
H 1.0481 -1.7306 -0.2670
H -5.8302 -1.3282 2.4204
C -2.6561 -0.6763 2.2851
C -4.7168 -1.0999 0.5932
H 3.1083 2.6488 0.5947
H -0.5269 0.0990 1.1330
N -3.8486 -0.9159 2.8120
H 2.8024 2.3703 -1.8180
H 4.4158 1.4496 0.6067
C -3.4654 -0.8385 0.0454
C 3.4708 1.7282 0.1378
C 1.4579 -1.0720 -1.0348
C 0.6415 0.2080 -1.1013
C 3.6564 1.8704 -1.3648
N -1.0874 -0.4208 0.4735
H -1.3622 0.9867 -1.0830
O 1.1668 1.0401 -0.0588

Structure: c1cncc(NC[C@@H]2C[C@H]3SCC[C@H]3O2)c1

42
C15H18N8O
H 1.6149 -3.4625 -2.1339
H -0.5002 -2.7037 -2.6610
H 2.7129 -0.6730 -1.8207
C -3.3446 -0.5340 0.6411
H 2.3582 -2.4275 -3.3435
C 0.9440 0.0861 0.0422
H -2.6249 1.3706 0.6277
H 3.6392 5.1510 -0.1839
C 0.0221 -0.6905 -2.0999
C 2.5670 3.3109 -0.4493
N -3.4668 -2.8479 1.1337
H 2.6508 -1.9619 -0.6022
N -2.8904 0.6209 1.2485
C 1.6574 -2.4438 -2.5118
C -2.3820 -1.1725 2.7020
H 1.6173 -0.2146 0.8480
H -4.4305 -3.8414 -0.4241
N -0.5253 0.0748 1.7528
H 0.3981 0.1898 -2.6335
H -1.0188 -0.5205 -1.8375
H -3.0757 -1.0980 3.5392
H -1.8659 0.9439 3.0679
C 3.1471 4.2107 1.6871
C -1.9185 0.2282 2.2510
N 2.5728 3.2013 2.3358
H 3.6102 4.9721 2.3000
C -4.0919 -2.8766 -0.0771
C 1.9700 2.2468 0.2208
C 1.9885 2.2369 1.6149
H -1.5453 -1.8044 2.9870
N -4.3227 -1.8664 -0.8883
H 1.5196 1.4443 2.1805
C 3.1641 4.3089 0.2979
N 0.8269 -0.9546 -0.9018
N -3.9270 -0.6193 -0.5283
C 2.0957 -1.4792 -1.4054
C 0.2472 -1.9574 -2.9213
H 2.5521 3.3308 -1.5295
N -0.4141 0.3434 0.5530
H 0.1651 -1.7611 -3.9878
O 1.4021 1.2863 -0.5650
C -3.0987 -1.6471 1.4745

Structure: c1cncc(O[C@@H](/N=N/[C@@H]2Cc3ncnnc3N2)N2CCCC2)c1

42
C15H18N8O
C -0.0342 1.2649 4.0339
C -2.0220 1.3358 -1.6882
N -3.5152 -0.5203 -1.9352
C -1.4678 -0.3655 2.9556
C -1.2453 0.6422 -0.7649
H 3.0631 0.8770 -0.3781
N -0.3563 -0.0047 2.0763
O -0.9904 -1.5214 0.4021
C 0.5006 0.8536 -4.1351
H -0.1945 0.9968 -4.9488
C 2.1340 0.6370 -2.1754
C -2.7721 -1.1851 -1.0564
H 1.4747 0.9721 2.4545
H 1.1753 -0.4535 3.4675
C 1.7587 -0.5028 -2.9174
H 0.3887 1.1144 5.0247
H -1.9088 0.4933 4.9060
H -0.3779 1.0969 -0.3167
H -1.2571 -1.3133 3.4762
C 0.0484 -1.0765 1.2271
N 1.8715 -1.5514 0.0044
H 3.8432 -1.5846 -0.6222
C 0.7048 0.4211 2.9901
N 0.9289 -0.4211 -3.9168
H -3.7541 1.2483 -2.9602
N 1.1772 -0.6047 0.3869
N 3.0404 0.2841 -1.1934
C -1.6352 -0.6519 -0.4486
H 3.3101 -1.9738 -2.9543
H -2.3866 -0.4844 2.3868
H 0.0473 2.3228 3.7967
H -3.0728 -2.1955 -0.8092
C 2.9143 -1.1433 -0.9726
H 1.8042 -2.5637 -2.2269
N 0.8235 1.9381 -3.4623
N 1.6814 1.8412 -2.4161
C -3.1369 0.7254 -2.2420
H -2.1309 1.5929 3.5507
C -1.5033 0.7962 3.9434
H -1.7463 2.3396 -1.9773
C 2.4535 -1.6990 -2.3391
H 0.3638 -1.9767 1.7742

Structure: c1cncc(O[C@@H](/N=N/[C@H]2Cc3ncnnc3N2)N2CCCC2)c1

31
C12H17NO
H 2.1818 -0.1162 -2.1581
H 1.2544 -0.4509 -3.5982
H -3.4697 0.9633 0.9582
H 0.5065 -2.6205 -2.6319
C 0.1950 0.4051 -0.4492
H 0.7387 -0.2898 1.4848
H 2.7657 -2.2717 -0.6246
C 1.7446 -2.5742 -0.8770
H 2.2228 -2.5275 -2.9595
H -2.1657 3.7468 3.9629
C 1.2929 -0.6384 -2.5248
C -1.3763 1.3837 1.0831
C 1.4359 -2.1436 -2.3070
H -0.2332 -2.2332 -0.0486
O -1.1480 0.5478 0.0398
C -2.7057 1.5218 1.4797
H 1.7304 -3.6653 -0.8379
C 1.0002 -0.5266 0.4531
H 1.0149 -2.5556 1.1288
C -0.4040 2.1115 1.7715
C -3.0032 2.3778 2.5228
H -0.7611 -0.8141 -1.9052
N -0.6930 2.9404 2.7813
H 0.6428 2.0327 1.5173
C 0.0288 -0.0605 -1.8862
H 2.0605 -0.2819 0.3462
C 0.8105 -2.0226 0.1993
H -0.3414 0.7864 -2.4640
C -1.9659 3.0688 3.1443
H -4.0232 2.5133 2.8522
H 0.6637 1.3929 -0.4533

Structure: c1cncc(OC2CCCCCC2)c1

26
C10H13NOS
C -2.2427 0.4494 -1.5954
C -0.8241 0.3191 -2.1399
C 2.3140 0.0849 2.8281
S -0.2701 -1.8317 -0.4807
H 1.1580 -0.3099 -1.5450
H 4.3823 0.6549 2.9745
H -1.9347 -0.7786 0.8802
C 2.5254 1.2396 0.3822
N 3.6088 1.2261 1.1585
H -0.8082 -0.3738 -2.9824
H 2.6162 1.7169 -0.5863
C -2.8048 -0.8764 -1.0944
H 2.2807 -0.3626 3.8107
O 0.2197 0.7951 -0.0714
H -0.4706 1.2890 -2.4937
C 1.3045 0.6928 0.7652
H -3.8240 -0.7264 -0.7314
H 0.2491 -0.3284 2.3236
C 3.4922 0.6534 2.3598
C 1.1901 0.1006 2.0129
H -2.3730 -2.4121 0.3772
C -1.9671 -1.4627 0.0310
H -2.8870 0.8462 -2.3804
H -2.2470 1.1766 -0.7811
C 0.1649 -0.1868 -1.1063
H -2.8525 -1.5950 -1.9156

Structure: c1cncc(O[C@@H]2CCCCS2)c1